Computed enthalpies of homolysis (isolated molecules, 298.15 K, some bonds left out, ±1.9 kJ/mol)

CC(=O)C(Br)CO:

bond: radicals formed | enthalpy of homolysis (kJ/mol)
C-Br: CC(=O)[CH]CO + [Br] | 264
C-C: CC(=O)[CH]Br + [CH2]O | 337
C-C: C[C]=O + OC[CH]Br | 348
C-C: [CH3] + O=[C]C(Br)CO | 369
C-H: CC(=O)[C](Br)CO + [H] | 380
C-O: [CH2]C(Br)C(C)=O + [OH] | 394
C-H: [CH2]C(=O)C(Br)CO + [H] | 407
O-H: CC(=O)C(Br)C[O] + [H] | 451

CSc1ccc(Cl)cn1:

C-S: [CH3] + [S]c1ccc(Cl)cn1 | 308
C-S: C[S] + Clc1cc[c]nc1 | 356
C-H: [CH2]Sc1ccc(Cl)cn1 + [H] | 397
C-Cl: CSc1cc[c]cn1 + [Cl] | 406
C-H: CSc1ccc(Cl)[c]n1 + [H] | 456
C-H: CSc1[c]cc(Cl)cn1 + [H] | 475
C-H: CSc1c[c]c(Cl)cn1 + [H] | 477